# Conformers, computed (gas phase, atoms numbered as in the SMILES, hydrogens last, from a machine-learned potential, ±0.4 kJ/mol)

## Cc1c(B(O)O)cc(S(N)(=O)=O)cc1C(C)C

conformer	shape	energy above the lowest (kJ/mol)
1	C2-C3-B4-O5 145°; C3-B4-O5-H21 -6°; C3-B4-O6-H22 -178°; C7-C8-S9-N10 -91°; C8-S9-N10-H24 -118°	0.0
2	C2-C3-B4-O5 -36°; C3-B4-O5-H21 -1°; C3-B4-O6-H22 175°; C7-C8-S9-N10 84°; C8-S9-N10-H24 -66°	2.3
3	C2-C3-B4-O5 129°; C3-B4-O5-H21 -5°; C3-B4-O6-H22 -2°; C7-C8-S9-N10 -90°; C8-S9-N10-H24 65°	9.2
4	C2-C3-B4-O5 22°; C3-B4-O5-H21 178°; C3-B4-O6-H22 -177°; C7-C8-S9-N10 90°; C8-S9-N10-H24 119°	14.4
5	C2-C3-B4-O5 -24°; C3-B4-O5-H21 -178°; C3-B4-O6-H22 176°; C7-C8-S9-N10 -100°; C8-S9-N10-H24 108°	15.1

## Cc1c(B(O)O)nnnc1C(C)C

conformer	shape	energy above the lowest (kJ/mol)
1	C2-C3-B4-O5 -1°; C3-B4-O5-H17 -180°; C3-B4-O6-H18 0°; N9-C10-C11-C12 42°; hydrogen bond O6-H···N7 2.10 Å	0.0
2	C2-C3-B4-O5 180°; C3-B4-O5-H17 0°; C3-B4-O6-H18 -179°; N9-C10-C11-C12 -129°; hydrogen bond O5-H···N7 2.11 Å	10.3
3	C2-C3-B4-O5 7°; C3-B4-O5-H17 1°; C3-B4-O6-H18 -1°; N9-C10-C11-C12 37°; hydrogen bond O6-H···N7 2.12 Å	21.2

## Cc1c(B(O)O)oc(O)c1CNc1cccnn1

conformer	shape	energy above the lowest (kJ/mol)
1	C2-C3-B4-O5 3°; C3-B4-O5-H22 -179°; C3-B4-O6-H23 0°; O7-C8-O9-H24 152°; C8-C10-C11-N12 93°; hydrogen bond O9-H···N18 1.78 Å	0.0
2	C2-C3-B4-O5 12°; C3-B4-O5-H22 6°; C3-B4-O6-H23 -178°; O7-C8-O9-H24 151°; C8-C10-C11-N12 94°; hydrogen bond O9-H···N18 1.80 Å	20.9
3	C2-C3-B4-O5 0°; C3-B4-O5-H22 180°; C3-B4-O6-H23 0°; O7-C8-O9-H24 -6°; C8-C10-C11-N12 63°	34.2
4	C2-C3-B4-O5 -179°; C3-B4-O5-H22 1°; C3-B4-O6-H23 -180°; O7-C8-O9-H24 -5°; C8-C10-C11-N12 107°	37.2
5	C2-C3-B4-O5 179°; C3-B4-O5-H22 180°; C3-B4-O6-H23 -180°; O7-C8-O9-H24 1°; C8-C10-C11-N12 -122°	50.9

## Cc1c(Br)c(B(O)O)cc(N)c1C#N

conformer	shape	energy above the lowest (kJ/mol)
1	C3-C5-B6-O7 -140°; C5-B6-O7-H18 8°; C5-B6-O8-H19 -8°; C9-C10-N11-H21 164°	0.0
2	C3-C5-B6-O7 -39°; C5-B6-O7-H18 -179°; C5-B6-O8-H19 175°; C9-C10-N11-H21 163°	10.2

## Cc1c(Br)cccc1N[C@@H](CO)[C@H]1CCSC1

conformer	shape	energy above the lowest (kJ/mol)
1	C7-C8-N9-C10 24°; C8-N9-C10-C11 67°; N9-C10-C11-O12 65°; C10-C11-O12-H28 -166°; N9-C10-C13-C14 63°	0.0
2	C7-C8-N9-C10 -110°; C8-N9-C10-C11 64°; N9-C10-C11-O12 62°; C10-C11-O12-H28 -173°; N9-C10-C13-C14 64°	3.1
3	C7-C8-N9-C10 46°; C8-N9-C10-C11 84°; N9-C10-C11-O12 58°; C10-C11-O12-H28 79°; N9-C10-C13-C14 64°	4.8
4	C7-C8-N9-C10 -10°; C8-N9-C10-C11 84°; N9-C10-C11-O12 -175°; C10-C11-O12-H28 174°; N9-C10-C13-C14 -68°	4.8

## Cc1c(Br)cccc1N[C@@](Cl)([C@@H]1CC[C@@H]2CCC[C@H]2C1)S(C)(=O)=O

conformer	shape	energy above the lowest (kJ/mol)
1	C7-C8-N9-C10 -59°; C8-N9-C10-Cl11 70°; N9-C10-C12-C13 59°; N9-C10-S21-C22 82°	0.0
2	C7-C8-N9-C10 38°; C8-N9-C10-Cl11 -78°; N9-C10-C12-C13 -172°; N9-C10-S21-C22 66°; C10 on C12 axial; C16 on C15 equatorial; C18 on C19 equatorial; hydrogen bond N9-H···O24 2.12 Å	0.0
3	C7-C8-N9-C10 -54°; C8-N9-C10-Cl11 -143°; N9-C10-C12-C13 -60°; N9-C10-S21-C22 42°	0.4
4	C7-C8-N9-C10 17°; C8-N9-C10-Cl11 -73°; N9-C10-C12-C13 165°; N9-C10-S21-C22 -73°; hydrogen bond N9-H···O24 2.12 Å	4.2
5	C7-C8-N9-C10 97°; C8-N9-C10-Cl11 50°; N9-C10-C12-C13 -52°; N9-C10-S21-C22 78°	13.7